## Computed reaction thermochemistry (isolated molecules, 298.15 K, ±0.6 kcal/mol)

reaction	reaction enthalpy (kcal/mol)	Gibbs energy of reaction (kcal/mol)
Sc1cncc(Cl)c1 + nitric acid, O[N+](=O)[O-] -> O=[N+]([O-])c1ncc(S)cc1Cl + water, O	-22.7	-21.6
Sc1cncc(Cl)c1 + chlorine, ClCl -> Sc1cnc(Cl)c(Cl)c1 + hydrogen chloride, Cl	-28.3	-27.8
Sc1cncc(Cl)c1 + chlorine, ClCl -> Sc1cc(Cl)cnc1Cl + hydrogen chloride, Cl	-30.2	-29.5
Sc1cncc(Cl)c1 + nitric acid, O[N+](=O)[O-] -> O=[N+]([O-])c1ncc(Cl)cc1S + water, O	-25.6	-23.8
Sc1cncc(S)c1 + nitric acid, O[N+](=O)[O-] -> O=[N+]([O-])c1c(S)cncc1S + water, O	-23.5	-21.3
Sc1cncc(S)c1 + nitric acid, O[N+](=O)[O-] -> O=[N+]([O-])c1ncc(S)cc1S + water, O	-26.4	-24.9
Sc1cncc(S)c1 + chlorine, ClCl -> Sc1cnc(Cl)c(S)c1 + hydrogen chloride, Cl	-30.4	-30.1
Sc1cncc(S)c1 + chlorine, ClCl -> Sc1cncc(S)c1Cl + hydrogen chloride, Cl	-28.4	-28.4
C#Cc1ccncc1O + chlorine, ClCl -> C#Cc1cc(Cl)ncc1O + hydrogen chloride, Cl	-29.6	-29.2
C#Cc1ccncc1O + hydrogen, [H][H] -> C=Cc1ccncc1O	-39.4	-30.9
C#Cc1ccncc1O + chlorine, ClCl -> C#Cc1ccnc(Cl)c1O + hydrogen chloride, Cl	-29.9	-29.3
C#Cc1ccncc1O + methane, C -> acetylene, C#C + Cc1ccncc1O	8.0	7.6
C#Cc1ccncc1S + chlorine, ClCl -> C#Cc1c(S)cncc1Cl + hydrogen chloride, Cl	-27.5	-26.9
C#Cc1ccncc1S + hydrogen, [H][H] -> C=Cc1ccncc1S	-40.6	-31.7
C#Cc1ccncc1S + nitric acid, O[N+](=O)[O-] -> C#Cc1ccnc([N+](=O)[O-])c1S + water, O	-25.6	-23.7
C#Cc1ccncc1S + methane, C -> acetylene, C#C + Cc1ccncc1S	7.2	7.1
C#Cc1cnccc1O + chlorine, ClCl -> C#Cc1c(O)ccnc1Cl + hydrogen chloride, Cl	-29.8	-29.3
C#Cc1cnccc1O + methane, C -> acetylene, C#C + Cc1cnccc1O	9.4	9.1
C#Cc1cnccc1O + chlorine, ClCl -> C#Cc1cnc(Cl)cc1O + hydrogen chloride, Cl	-30.3	-29.9
C#Cc1cnccc1O + hydrogen, [H][H] -> C=Cc1cnccc1O	-38.4	-29.4
C=Cc1ccncc1C + hydrogen, [H][H] -> CCc1ccncc1C	-29.0	-20.4
C=Cc1ccncc1C + bromine, BrBr -> Cc1cnccc1C(Br)CBr	-26.2	-14.7
C=Cc1ccncc1C + hydrogen chloride, Cl -> Cc1cnccc1CCCl	-13.2	-2.8
C=Cc1ccncc1C + hydrogen bromide, Br -> Cc1cnccc1C(C)Br	-16.5	-5.5
C=Cc1cnccc1C + water, O -> Cc1ccncc1CCO	-7.7	3.6
C=Cc1cnccc1C + hydrogen chloride, Cl -> Cc1ccncc1C(C)Cl	-13.4	-2.6
C=Cc1cnccc1C + 1,3-butadiene, C=CC=C -> Cc1ccncc1C1CC=CCC1	-37.2	-22.4
C=Cc1cnccc1C + hydrogen bromide, Br -> Cc1ccncc1C(C)Br	-16.5	-5.5
C=Cc1cnccc1F + chlorine, ClCl -> C=Cc1c(F)ccnc1Cl + hydrogen chloride, Cl	-28.9	-28.4
C=Cc1cnccc1F + hydrogen chloride, Cl -> CC(Cl)c1cnccc1F	-13.4	-2.7
C=Cc1cnccc1F + water, O -> CC(O)c1cnccc1F	-9.8	1.4
C=Cc1cnccc1F + 1,3-butadiene, C=CC=C -> Fc1ccncc1C1CC=CCC1	-37.9	-23.1